# Heats of reaction, calculated (gas phase, 298.15 K, ±0.03 eV)

reaction: reaction enthalpy (eV); ΔG (eV); log10 K
C=CC(C)(OC)OC + hydrogen chloride, Cl ⇌ COC(C)(CCCl)OC: -0.660; -0.200; 3.4
C=CC(C)(OC)OC + chlorine, ClCl ⇌ C=CC(C)(OC)OCCl + hydrogen chloride, Cl: -1.358; -1.326; 22.4
C=CC(C)(OC)OC + chlorine, ClCl ⇌ C=CC(CCl)(OC)OC + hydrogen chloride, Cl: -1.019; -0.989; 16.7
C=CC(C)(OC)OC + hydrogen, [H][H] ⇌ CCC(C)(OC)OC: -1.357; -0.965; 16.3
C=CC(C)(OC)OC + water, O ⇌ COC(C)(CCO)OC: -0.463; 0.051; -0.9
C=CC(C)(OC)OC + bromine, BrBr ⇌ COC(C)(OC)C(Br)CBr: -1.151; -0.640; 10.8
C=CC(C)(OC)OC + methane, C ⇌ propene, C=CC + COC(C)OC: 0.214; 0.110; -1.9
C=CC(C)(OC)OC + hydrogen bromide, Br ⇌ COC(C)(OC)C(C)Br: -0.776; -0.286; 4.8
C=CCC(OC)OC + 1,3-butadiene, C=CC=C ⇌ COC(CC1CC=CCC1)OC: -1.722; -1.060; 17.9
C=CCC(OC)OC + hydrogen bromide, Br ⇌ COC(CCCBr)OC: -0.760; -0.271; 4.6
C=CCC(OC)OC + chlorine, ClCl ⇌ C=CCC(Cl)(OC)OC + hydrogen chloride, Cl: -1.517; -1.456; 24.6
C=CCC(OC)OC + water, O ⇌ COC(CC(C)O)OC: -0.619; -0.103; 1.7
C=CCC(OC)OC + hydrogen chloride, Cl ⇌ COC(CC(C)Cl)OC: -0.787; -0.307; 5.2
C=CCC(OC)OC + water, O ⇌ COC(CCCO)OC: -0.375; 0.144; -2.4
C=CCC(OC)OC + methane, C ⇌ 1-butene, C=CCC + COCOC: 0.295; 0.219; -3.7
C=CCC(OC)OC + hydrogen, [H][H] ⇌ CCCC(OC)OC: -1.314; -0.928; 15.7
C=CCC(S)(OC)OC + chlorine, ClCl ⇌ C=CCC(S)(OC)OCCl + hydrogen chloride, Cl: -1.309; -1.259; 21.3
C=CCC(S)(OC)OC + hydrogen bromide, Br ⇌ COC(S)(CCCBr)OC: -0.718; -0.248; 4.2
C=CCC(S)(OC)OC + hydrogen, [H][H] ⇌ CCCC(S)(OC)OC: -1.307; -0.935; 15.8
C=CCC(S)(OC)OC + methane, C ⇌ 1-butene, C=CCC + COC(S)OC: 0.309; 0.185; -3.1
C=CCC(S)(OC)OC + chlorine, ClCl ⇌ C=CC(Cl)C(S)(OC)OC + hydrogen chloride, Cl: -1.184; -1.135; 19.2
C=CCC(S)(OC)OC + hydrogen chloride, Cl ⇌ COC(S)(CC(C)Cl)OC: -0.667; -0.187; 3.2
C=CCC(S)(OC)OC + hydrogen chloride, Cl ⇌ COC(S)(CCCCl)OC: -0.656; -0.180; 3.0
C=CCC(S)(OC)OC + water, O ⇌ COC(S)(CCCO)OC: -0.330; 0.182; -3.1
CC#CC(C)(OC)OC + chlorine, ClCl ⇌ CC#CC(C)(OC)OCCl + hydrogen chloride, Cl: -1.343; -1.305; 22.1
CC#CC(C)(OC)OC + methane, C ⇌ C#CC(C)(OC)OC + ethane, CC: 0.325; 0.337; -5.7
CC#CC(C)(OC)OC + chlorine, ClCl ⇌ CC#CC(CCl)(OC)OC + hydrogen chloride, Cl: -1.144; -1.115; 18.9
CC#CC(C)(OC)OC + hydrogen, [H][H] ⇌ CC=CC(C)(OC)OC: -1.816; -1.392; 23.5
CC#CC(C)(OC)OC + methane, C ⇌ propyne, C#CC + COC(C)(C)OC: 0.050; 0.075; -1.3